**Table of single atoms of B and N, B15N7, computed**

Start (Å):
B (-3.52, -2.26, -0.08); B (-1.98, -2.57, -0.11); B (-0.19, -2.37, -0.01); B (1.53, -2.40, 0.02); B (3.14, -2.36, 0.10); B (3.56, -1.15, -0.01); B (3.60, 0.64, -0.06); N (3.54, 2.28, 0.04); B (1.83, 2.36, -0.04); B (0.11, 2.46, 0.06); N (-1.64, 2.39, -0.00); B (-3.31, 2.40, 0.05); N (-3.50, 0.96, 0.11); B (-3.53, -0.69, -0.02); B (-3.46, -2.31, -1.69); N (-3.38, -2.33, -3.57); B (-3.54, 2.35, -1.93); N (-3.51, 2.44, -3.63); N (3.54, -2.39, -1.80); B (3.57, -2.34, -3.49); B (3.50, 2.27, -1.77); N (3.53, 2.27, -3.54)

Relaxed: B15N7
Energy released: 38.6 eV, ±2%